Conformers, computed (gas phase, atoms numbered as in the SMILES, hydrogens last, ±0.004 eV)

O=C(O)[C@@H]1C[C@@H]([N+](=O)[O-])CCC1=O:

conformer  shape                                                                                  energy above the lowest (eV)
1          O1-C2-O3-H14 4°; O1-C2-C4-C5 27°; C5-C6-N7-O8 3°                                       0.000
2          O1-C2-O3-H14 -1°; O1-C2-C4-C5 -2°; C5-C6-N7-O8 44°                                     0.041
3          O1-C2-O3-H14 0°; O1-C2-C4-C5 97°; C5-C6-N7-O8 61°                                      0.049
4          O1-C2-O3-H14 172°; O1-C2-C4-C5 -5°; C5-C6-N7-O8 68°; hydrogen bond O3-H···O13 1.94 Å   0.089
5          O1-C2-O3-H14 171°; O1-C2-C4-C5 -19°; C5-C6-N7-O8 60°; hydrogen bond O3-H···O13 1.78 Å  0.113

O=C(O)[C@@H]1C[C@H]([N+](=O)[O-])CCC1=O:

conformer  shape                                                                                   energy above the lowest (eV)
1          O1-C2-O3-H14 4°; O1-C2-C4-C5 24°; C5-C6-N7-O8 -65°                                      0.000
2          O1-C2-O3-H14 178°; O1-C2-C4-C5 -50°; C5-C6-N7-O8 -59°; hydrogen bond O3-H···O13 1.72 Å  0.010
3          O1-C2-O3-H14 -2°; O1-C2-C4-C5 143°; C5-C6-N7-O8 -102°                                   0.048
4          O1-C2-O3-H14 171°; O1-C2-C4-C5 -21°; C5-C6-N7-O8 -77°; hydrogen bond O3-H···O13 1.76 Å  0.071
5          O1-C2-O3-H14 -4°; O1-C2-C4-C5 104°; C5-C6-N7-O8 154°                                    0.116

C=CO[C@@H](/C=C/c1ccc(F)cc1)C(N)=O:

conformer  shape                                                                                      energy above the lowest (eV)
1          C1-C2-O3-C4 7°; C2-O3-C4-C5 163°; O3-C4-C5-C6 -3°; C5-C6-C7-C8 168°; O3-C4-C14-N15 -26°    0.000
2          C1-C2-O3-C4 -9°; C2-O3-C4-C5 84°; O3-C4-C5-C6 0°; C5-C6-C7-C8 161°; O3-C4-C14-N15 -6°      0.002
3          C1-C2-O3-C4 6°; C2-O3-C4-C5 163°; O3-C4-C5-C6 150°; C5-C6-C7-C8 18°; O3-C4-C14-N15 -29°    0.035
4          C1-C2-O3-C4 -3°; C2-O3-C4-C5 74°; O3-C4-C5-C6 -156°; C5-C6-C7-C8 -11°; O3-C4-C14-N15 -15°  0.042
5          C1-C2-O3-C4 167°; C2-O3-C4-C5 155°; O3-C4-C5-C6 -5°; C5-C6-C7-C8 0°; O3-C4-C14-N15 -11°    0.052